**Calculated conformers of CC(=O)N[C@H]1[C@H](N[C@@H]2CCCCS2)CCC[C@H]1Br (gas phase, atoms numbered as in the SMILES, hydrogens last, ±0.1 kcal/mol)**

conformer: shape | energy above the lowest (kcal/mol)
1: C1-C2-N4-C5 -173°; C2-N4-C5-C6 169°; C5-C6-N7-C8 140°; C6-N7-C8-C9 -170°; N4 on C5 equatorial; N7 on C6 equatorial; Br18 on C17 axial; N7 on C8 equatorial | 0.00
2: C1-C2-N4-C5 -178°; C2-N4-C5-C6 161°; C5-C6-N7-C8 139°; C6-N7-C8-C9 47°; N4 on C5 equatorial; N7 on C6 equatorial; Br18 on C17 axial; N7 on C8 equatorial | 2.11
3: C1-C2-N4-C5 -179°; C2-N4-C5-C6 91°; C5-C6-N7-C8 101°; C6-N7-C8-C9 -170°; hydrogen bond N7-H···O3 2.22 Å | 3.20
4: C1-C2-N4-C5 175°; C2-N4-C5-C6 157°; C5-C6-N7-C8 132°; C6-N7-C8-C9 67° | 4.96
5: C1-C2-N4-C5 -9°; C2-N4-C5-C6 151°; C5-C6-N7-C8 131°; C6-N7-C8-C9 72°; N4 on C5 equatorial; N7 on C6 equatorial; Br18 on C17 axial; N7 on C8 axial | 6.59